Reaction thermochemistry, calculated (gas phase, 298.15 K, machine-learned potential, ±0.03 eV):

reaction	type	ΔH (eV)	ΔG (eV)
CCC(C)(C)C + CCCN(C)C ⇌ CC(CCN(C)C)C(C)(C)C + C	reverse of the exchange of groups with methane	-0.086	0.056
CC(CCN(C)CCl)C(C)(C)C + Cl ⇌ CC(CCN(C)C)C(C)(C)C + ClCl	reverse of the chlorination of a saturated carbon	1.453	1.431
CC + CC(C)C(C)CCN(C)C ⇌ CC(CCN(C)C)C(C)(C)C + C	reverse of the exchange of groups with methane	-0.156	-0.087
CN(C)CCC(C)(Cl)C(C)(C)C + Cl ⇌ CC(CCN(C)C)C(C)(C)C + ClCl	reverse of the chlorination of a saturated carbon	1.355	1.315
CCC1CC1 + CCCN(C)C ⇌ CC(CCN(C)C)C1CC1 + C	reverse of the exchange of groups with methane	-0.235	-0.111
CCC(C)C1CC1 + CN(C)C ⇌ CC(CCN(C)C)C1CC1 + C	reverse of the exchange of groups with methane	-0.204	-0.120
CCCC(C)CCN(C)C ⇌ CC(CCN(C)C)C1CC1 + [H][H]	reverse of the opening of the three-membered ring with hydrogen	1.494	1.169
CC(C(Cl)CN(C)C)C1CC1 + Cl ⇌ CC(CCN(C)C)C1CC1 + ClCl	reverse of the chlorination of a saturated carbon	1.259	1.235
CCC(C)N(C)C + CN(C)C ⇌ CC(CCN(C)C)N(C)C + C	reverse of the exchange of groups with methane	-0.174	-0.098
CN(C)CCC(CCl)N(C)C + Cl ⇌ CC(CCN(C)C)N(C)C + ClCl	reverse of the chlorination of a saturated carbon	1.248	1.221
CC(C(Cl)CN(C)C)N(C)C + Cl ⇌ CC(CCN(C)C)N(C)C + ClCl	reverse of the chlorination of a saturated carbon	1.296	1.261
CC + CN(C)CCCN(C)C ⇌ CC(CCN(C)C)N(C)C + C	reverse of the exchange of groups with methane	-0.152	-0.118